# Computed conformers (gas phase, atoms numbered as in the SMILES, hydrogens last, machine-learned potential, ±0.4 kJ/mol)

## ClCCCCc1ccc(Cl)cc1

conformer: shape | relative energy (kJ/mol)
- 1: Cl1-C2-C3-C4 -64°; C2-C3-C4-C5 -179°; C3-C4-C5-C6 63°; C4-C5-C6-C7 -106° | 0.0
- 2: Cl1-C2-C3-C4 -57°; C2-C3-C4-C5 -57°; C3-C4-C5-C6 -58°; C4-C5-C6-C7 -63° | 0.2
- 3: Cl1-C2-C3-C4 -65°; C2-C3-C4-C5 -178°; C3-C4-C5-C6 -61°; C4-C5-C6-C7 -70° | 1.0
- 4: Cl1-C2-C3-C4 -67°; C2-C3-C4-C5 -179°; C3-C4-C5-C6 178°; C4-C5-C6-C7 -92° | 1.3
- 5: Cl1-C2-C3-C4 -60°; C2-C3-C4-C5 -58°; C3-C4-C5-C6 -175°; C4-C5-C6-C7 -84° | 1.4

## CC(=O)N1CCOCC1

conformer: shape; relative energy (kJ/mol)
- 1: C1-C2-N4-C5 175°; 0.0
- 2: C1-C2-N4-C5 1°; 20.1

## O[C@H]1[C@H](C#Cc2ccc(C(F)F)cc2)[C@@H]2NC[C@@H](Cl)[C@@H]12

conformer: shape | relative energy (kJ/mol)
- 1: H21-O1-C2-C3 -99°; C8-C9-C10-F11 139° | 0.0
- 2: H21-O1-C2-C3 -119°; C8-C9-C10-F11 -32° | 1.3
- 3: H21-O1-C2-C3 82°; C8-C9-C10-F11 -31° | 6.4
- 4: H21-O1-C2-C3 82°; C8-C9-C10-F11 150° | 11.4

## N=C(CC(F)(F)F)OCCCl

- 1: N1-C2-C3-C4 -78°; C2-C3-C4-F5 64°; N1-C2-O8-C9 1°; C2-O8-C9-C10 81°; O8-C9-C10-Cl11 175° | 0.0
- 2: N1-C2-C3-C4 74°; C2-C3-C4-F5 -65°; N1-C2-O8-C9 -1°; C2-O8-C9-C10 78°; O8-C9-C10-Cl11 61° | 0.1
- 3: N1-C2-C3-C4 -76°; C2-C3-C4-F5 -57°; N1-C2-O8-C9 0°; C2-O8-C9-C10 -179°; O8-C9-C10-Cl11 68° | 0.4
- 4: N1-C2-C3-C4 70°; C2-C3-C4-F5 -65°; N1-C2-O8-C9 -2°; C2-O8-C9-C10 -79°; O8-C9-C10-Cl11 -63° | 0.7
- 5: N1-C2-C3-C4 -77°; C2-C3-C4-F5 -178°; N1-C2-O8-C9 4°; C2-O8-C9-C10 -82°; O8-C9-C10-Cl11 -174° | 1.2

## C#CCC[C@](N)(C#N)OC(C)=O

- 1: C2-C3-C4-C5 -179°; C3-C4-C5-N6 61°; C4-C5-N6-H18 55°; C4-C5-O9-C10 179°; C5-O9-C10-C11 -180°; hydrogen bond N6-H···O12 2.24 Å | 0.0
- 2: C2-C3-C4-C5 82°; C3-C4-C5-N6 -179°; C4-C5-N6-H18 64°; C4-C5-O9-C10 -68°; C5-O9-C10-C11 -180°; hydrogen bond N6-H···O12 2.23 Å | 3.6
- 3: C2-C3-C4-C5 179°; C3-C4-C5-N6 -177°; C4-C5-N6-H18 -43°; C4-C5-O9-C10 -179°; C5-O9-C10-C11 180°; hydrogen bond N6-H···O12 2.26 Å | 3.7
- 4: C2-C3-C4-C5 179°; C3-C4-C5-N6 62°; C4-C5-N6-H18 -174°; C4-C5-O9-C10 -71°; C5-O9-C10-C11 -180°; hydrogen bond N6-H···O12 2.23 Å | 4.8
- 5: C2-C3-C4-C5 -177°; C3-C4-C5-N6 -178°; C4-C5-N6-H18 -175°; C4-C5-O9-C10 -68°; C5-O9-C10-C11 -180°; hydrogen bond N6-H···O12 2.27 Å | 5.0

## CC(=O)NC/N=C/CC1CC1

- 1: C1-C2-N4-C5 -168°; C2-N4-C5-N6 79°; N4-C5-N6-C7 -108°; N6-C7-C8-C9 -99°; C7-C8-C9-C10 -24° | 0.0
- 2: C1-C2-N4-C5 -172°; C2-N4-C5-N6 80°; N4-C5-N6-C7 -111°; N6-C7-C8-C9 123°; C7-C8-C9-C10 153° | 0.4
- 3: C1-C2-N4-C5 -172°; C2-N4-C5-N6 79°; N4-C5-N6-C7 -113°; N6-C7-C8-C9 -121°; C7-C8-C9-C10 -153° | 0.4
- 4: C1-C2-N4-C5 -172°; C2-N4-C5-N6 79°; N4-C5-N6-C7 -113°; N6-C7-C8-C9 -5°; C7-C8-C9-C10 -157° | 2.0
- 5: C1-C2-N4-C5 176°; C2-N4-C5-N6 179°; N4-C5-N6-C7 -136°; N6-C7-C8-C9 -121°; C7-C8-C9-C10 -152° | 6.4